Tautomers (calculated, gas phase, 298.15 K, from a machine-learned potential, ±0.018 eV):

tautomer A: tautomer B | ΔH (A to B) (eV) | ΔG (A to B) (eV)
- COCN=C(O)NCF: COCNC(=O)NCF | -0.597 | -0.612
- COCNC(O)=NCF: COCNC(=O)NCF | -0.687 | -0.681